Calculated isomers of C14H20N6O4 (isolated molecules, 298.15 K, from a machine-learned potential, ±0.015 eV):

isomer: enthalpy above the lowest of these (eV)
- CO[C@@H]1CCN[C@@H]2[C@H]1OCC[C@@H]2NC(=O)/C(=N/O)c1cnnnc1: 0.000
- CO[C@@H]1CCN[C@H]2[C@@H]1OCC[C@@H]2NC(=O)/C(=N/O)c1cnnnc1: 0.257
- CO[C@@H]1CCN[C@H]2[C@@H]1OCC[C@@H]2NC(=O)/C(=N\O)c1cnnnc1: 0.278
- CO[C@@H]1CCN[C@@H]2[C@H]1OCC[C@H]2NC(=O)/C(=N\O)c1cnnnc1: 0.381